Computed heats of reaction (gas phase, 298.15 K, machine-learned potential, ±0.9 kcal/mol)

reaction,type,ΔH (kcal/mol),ΔG (kcal/mol)
C#CC1CNCC2CCCC12C(N)=O + [H][H] (hydrogen) ⇌ C=CC1CNCC2CCCC12C(N)=O,hydrogenation of the C#C bond to C=C,-39.7,-30.7
C#CC1CNCC2CCCC12C(N)=O + C (methane) ⇌ C#C (acetylene) + CC1CNCC2CCCC12C(N)=O,exchange of groups with methane,8.1,7.8
C#CC1CNCC2CCCC12C(N)=O + ClCl (chlorine) ⇌ C#CC1(Cl)CNCC2CCCC21C(N)=O + Cl (hydrogen chloride),chlorination of a saturated carbon,-28.6,-27.5
C#CC1CNCC2CCCC12C(N)=O + O (water) ⇌ C#CC1CNCC2CCCC12C(=O)O + N (ammonia),hydrolysis of the C(=O)-N bond,1.4,1.1
C#CC1CNCC2CCCC12C(N)=O + C (methane) ⇌ C#CC1CNCC2CCCC12C + NC=O (formamide),exchange of groups with methane,8.7,5.9
C#CC1CNCC2CCCC12C(N)=O + ClCl (chlorine) ⇌ C#CC1CNCC2C(Cl)CCC12C(N)=O + Cl (hydrogen chloride),chlorination of a saturated carbon,-31.1,-30.9
C#CC1CNCCc2ccccc21 + ClCl (chlorine) ⇌ C#CC1CNCCc2cc(Cl)ccc21 + Cl (hydrogen chloride),chlorination of the aromatic ring,-29.6,-29.1
C#CC1CNCCc2ccccc21 + ClCl (chlorine) ⇌ C#CC1CNCC(Cl)c2ccccc21 + Cl (hydrogen chloride),chlorination of a saturated carbon,-27.2,-26.6
C#CC1CNCCc2ccccc21 + [H][H] (hydrogen) ⇌ C=CC1CNCCc2ccccc21,hydrogenation of the C#C bond to C=C,-39.9,-30.8
C#CC1CNCCc2ccccc21 + ClCl (chlorine) ⇌ C#CC1CNCCc2c(Cl)cccc21 + Cl (hydrogen chloride),chlorination of the aromatic ring,-27.8,-27.3
C#CC1CNCCc2ccccc21 + ClCl (chlorine) ⇌ C#CC1c2ccccc2CCNC1Cl + Cl (hydrogen chloride),chlorination of a saturated carbon,-33.5,-32.9
C#CC1CNCCc2ccccc21 + O[N+](=O)[O-] (nitric acid) ⇌ C#CC1CNCCc2cc([N+](=O)[O-])ccc21 + O (water),nitration of the aromatic ring with nitric acid,-30.9,-29.5
C#CC1CNCCc2ccccc21 + C (methane) ⇌ C#C (acetylene) + CC1CNCCc2ccccc21,exchange of groups with methane,7.7,7.8
C#CC1CNCCc2ccccc21 + O[N+](=O)[O-] (nitric acid) ⇌ C#CC1CNCCc2ccc([N+](=O)[O-])cc21 + O (water),nitration of the aromatic ring with nitric acid,-31.0,-29.6
C#CC1CSC([N+](=O)[O-])SCC1[Si](C)(C)C + [H][H] (hydrogen) ⇌ C=CC1CSC([N+](=O)[O-])SCC1[Si](C)(C)C,hydrogenation of the C#C bond to C=C,-39.1,-29.7
C#CC1CSC([N+](=O)[O-])SCC1[Si](C)(C)C + 3 [H][H] (hydrogen) ⇌ C#CC1CSC(N)SCC1[Si](C)(C)C + 2 O (water),reduction of the nitro group with hydrogen,-107.5,-103.9
C#CC1CSC([N+](=O)[O-])SCC1[Si](C)(C)C + OO (hydrogen peroxide) ⇌ C#CC1CS(=O)C([N+](=O)[O-])SCC1[Si](C)(C)C + O (water),oxidation of the sulfur atom with hydrogen peroxide,-47.4,-45.7
C#CC1CSC([N+](=O)[O-])SCC1[Si](C)(C)C + ClCl (chlorine) ⇌ C#CC1CSC(Cl)([N+](=O)[O-])SCC1[Si](C)(C)C + Cl (hydrogen chloride),chlorination of a saturated carbon,-21.4,-20.6
C#CC1CSC([N+](=O)[O-])SCC1[Si](C)(C)C + C (methane) ⇌ C#C (acetylene) + CC1CSC([N+](=O)[O-])SCC1[Si](C)(C)C,exchange of groups with methane,8.2,8.7
C#CC1CSC([N+](=O)[O-])SCC1[Si](C)(C)C + ClCl (chlorine) ⇌ C#CC1CSC([N+](=O)[O-])SC(Cl)C1[Si](C)(C)C + Cl (hydrogen chloride),chlorination of a saturated carbon,-22.5,-21.4
C#CC1CSC([N+](=O)[O-])SCC1[Si](C)(C)C + OO (hydrogen peroxide) ⇌ C#CC1CSC([N+](=O)[O-])S(=O)CC1[Si](C)(C)C + O (water),oxidation of the sulfur atom with hydrogen peroxide,-48.5,-47.0
C#CC1CSCCC(C(=O)c2ccccc2)C1 + CN (methylamine) ⇌ C#CC1CSCCC(C(=NC)c2ccccc2)C1 + O (water),imine formation with methylamine,1.7,2.8
C#CC1CSCCC(C(=O)c2ccccc2)C1 + [H][H] (hydrogen) ⇌ C#CC1CSCCC(C(O)c2ccccc2)C1,hydrogenation of the C=O bond,-12.3,-3.9
C#CC1CSCCC(C(=O)c2ccccc2)C1 + O (water) ⇌ C#CC1CSCCC(C(O)(O)c2ccccc2)C1,hydration of the carbonyl group,-2.5,9.1
C#CC1CSCCC(C(=O)c2ccccc2)C1 + C (methane) ⇌ C#C (acetylene) + CC1CSCCC(C(=O)c2ccccc2)C1,exchange of groups with methane,6.3,6.3
C#CC1CSCCC(C(=O)c2ccccc2)C1 + O[N+](=O)[O-] (nitric acid) ⇌ C#CC1CSCCC(C(=O)c2cccc([N+](=O)[O-])c2)C1 + O (water),nitration of the aromatic ring with nitric acid,-27.4,-26.0
C#CC1CSCCC(C(=O)c2ccccc2)C1 + ClCl (chlorine) ⇌ C#CC1CSCCC(C(=O)c2ccccc2)C1Cl + Cl (hydrogen chloride),chlorination of a saturated carbon,-28.0,-27.2
C#CC1CSCCC(C(=O)c2ccccc2)C1 + NO (hydroxylamine) ⇌ C#CC1CSCCC(C(=NO)c2ccccc2)C1 + O (water),oxime formation,-7.0,-5.4
C#CC1CSCCC(C(=O)c2ccccc2)C1 + OO (hydrogen peroxide) ⇌ C#CC1CC(C(=O)c2ccccc2)CCS(=O)C1 + O (water),oxidation of the sulfur atom with hydrogen peroxide,-49.0,-47.8
C#CC1CSCCC(N)(N(C)C)C1OC + [H][H] (hydrogen) ⇌ C=CC1CSCCC(N)(N(C)C)C1OC,hydrogenation of the C#C bond to C=C,-36.4,-27.9
C#CC1CSCCC(N)(N(C)C)C1OC + C (methane) ⇌ C#C (acetylene) + COC1C(C)CSCCC1(N)N(C)C,exchange of groups with methane,8.7,8.9
C#CC1CSCCC(N)(N(C)C)C1OC + OO (hydrogen peroxide) ⇌ C#CC1CS(=O)CCC(N)(N(C)C)C1OC + O (water),oxidation of the sulfur atom with hydrogen peroxide,-49.1,-48.1
C#CC1CSCCC(N)(N(C)C)C1OC + ClCl (chlorine) ⇌ C#CC1C(Cl)SCCC(N)(N(C)C)C1OC + Cl (hydrogen chloride),chlorination of a saturated carbon,-25.6,-25.7
C#CC1CSCCC(N)(N(C)C)C1OC + ClCl (chlorine) ⇌ C#CC1CSCC(Cl)C(N)(N(C)C)C1OC + Cl (hydrogen chloride),chlorination of a saturated carbon,-24.5,-24.5
C#CC1NC(Oc2cccc3c2CN(C)CC3)CCC1C(N)=O + ClCl (chlorine) ⇌ C#CC1NC(Oc2ccc(Cl)c3c2CN(C)CC3)CCC1C(N)=O + Cl (hydrogen chloride),chlorination of the aromatic ring,-28.4,-28.2
C#CC1NC(Oc2cccc3c2CN(C)CC3)CCC1C(N)=O + O[N+](=O)[O-] (nitric acid) ⇌ C#CC1NC(Oc2c([N+](=O)[O-])ccc3c2CN(C)CC3)CCC1C(N)=O + O (water),nitration of the aromatic ring with nitric acid,-21.6,-20.3
C#CC1NC(Oc2cccc3c2CN(C)CC3)CCC1C(N)=O + ClCl (chlorine) ⇌ C#CC1NC(Oc2c(Cl)ccc3c2CN(C)CC3)CCC1C(N)=O + Cl (hydrogen chloride),chlorination of the aromatic ring,-26.3,-25.9
C#CC1NC(Oc2cccc3c2CN(C)CC3)CCC1C(N)=O + ClCl (chlorine) ⇌ C#CC1(Cl)NC(Oc2cccc3c2CN(C)CC3)CCC1C(N)=O + Cl (hydrogen chloride),chlorination of a saturated carbon,-26.3,-25.4
C#CC1NC(Oc2cccc3c2CN(C)CC3)CCC1C(N)=O + O[N+](=O)[O-] (nitric acid) ⇌ C#CC1NC(Oc2ccc([N+](=O)[O-])c3c2CN(C)CC3)CCC1C(N)=O + O (water),nitration of the aromatic ring with nitric acid,-23.6,-22.0
C#CC1NC(Oc2cccc3c2CN(C)CC3)CCC1C(N)=O + [H][H] (hydrogen) ⇌ C=CC1NC(Oc2cccc3c2CN(C)CC3)CCC1C(N)=O,hydrogenation of the C#C bond to C=C,-40.8,-32.5
C#CC1NC(Oc2cccc3c2CN(C)CC3)CCC1C(N)=O + O (water) ⇌ C#CC1NC(Oc2cccc3c2CN(C)CC3)CCC1C(=O)O + N (ammonia),hydrolysis of the C(=O)-N bond,3.7,3.7
C#CC1NC(Oc2cccc3c2CN(C)CC3)CCC1C(N)=O + ClCl (chlorine) ⇌ C#CC1NC(Oc2cccc3c2CN(CCl)CC3)CCC1C(N)=O + Cl (hydrogen chloride),chlorination of a saturated carbon,-30.8,-30.1